# Conformers (computed, gas phase, atoms numbered as in the SMILES, hydrogens last, from a machine-learned potential, ±0.4 kJ/mol)

## c1ccc2c(CCCc3cncs3)nccc2c1

{"conformer": "1", "shape": "C4-C5-C6-C7 123°; C5-C6-C7-C8 -59°; C6-C7-C8-C9 -56°; C7-C8-C9-C10 121°", "delta_e_kj_per_mol": 0.0}
{"conformer": "2", "shape": "C4-C5-C6-C7 -165°; C5-C6-C7-C8 67°; C6-C7-C8-C9 57°; C7-C8-C9-C10 -111°", "delta_e_kj_per_mol": 1.2}
{"conformer": "3", "shape": "C4-C5-C6-C7 79°; C5-C6-C7-C8 65°; C6-C7-C8-C9 66°; C7-C8-C9-C10 -95°", "delta_e_kj_per_mol": 1.5}
{"conformer": "4", "shape": "C4-C5-C6-C7 -165°; C5-C6-C7-C8 63°; C6-C7-C8-C9 52°; C7-C8-C9-C10 84°", "delta_e_kj_per_mol": 3.2}
{"conformer": "5", "shape": "C4-C5-C6-C7 80°; C5-C6-C7-C8 -173°; C6-C7-C8-C9 64°; C7-C8-C9-C10 71°", "delta_e_kj_per_mol": 3.6}

## c1ccc2c(CN[C@@H](c3cscn3)c3nnns3)nsc2c1

{"conformer": "1", "shape": "C4-C5-C6-N7 -75°; C5-C6-N7-C8 -67°; C6-N7-C8-C9 100°; N7-C8-C9-C10 10°; N7-C8-C14-N15 15°; hydrogen bond N7-H···N15 2.16 Å", "delta_e_kj_per_mol": 0.0}
{"conformer": "2", "shape": "C4-C5-C6-N7 78°; C5-C6-N7-C8 69°; C6-N7-C8-C9 141°; N7-C8-C9-C10 152°; N7-C8-C14-N15 163°; hydrogen bond N7-H···N13 2.15 Å", "delta_e_kj_per_mol": 0.2}
{"conformer": "3", "shape": "C4-C5-C6-N7 57°; C5-C6-N7-C8 64°; C6-N7-C8-C9 63°; N7-C8-C9-C10 -109°; N7-C8-C14-N15 99°", "delta_e_kj_per_mol": 4.0}
{"conformer": "4", "shape": "C4-C5-C6-N7 102°; C5-C6-N7-C8 -56°; C6-N7-C8-C9 87°; N7-C8-C9-C10 -127°; N7-C8-C14-N15 113°", "delta_e_kj_per_mol": 7.2}
{"conformer": "5", "shape": "C4-C5-C6-N7 135°; C5-C6-N7-C8 -65°; C6-N7-C8-C9 171°; N7-C8-C9-C10 17°; N7-C8-C14-N15 93°", "delta_e_kj_per_mol": 9.6}

## c1ccc2c(CN[C@@H]3C[C@@H]4CCCCCC[C@@H]4O3)nccc2c1

{"conformer": "1", "shape": "C4-C5-C6-N7 71°; C5-C6-N7-C8 -179°; C6-N7-C8-C9 67°", "delta_e_kj_per_mol": 0.0}
{"conformer": "2", "shape": "C4-C5-C6-N7 -171°; C5-C6-N7-C8 78°; C6-N7-C8-C9 -178°", "delta_e_kj_per_mol": 0.7}
{"conformer": "3", "shape": "C4-C5-C6-N7 163°; C5-C6-N7-C8 156°; C6-N7-C8-C9 178°", "delta_e_kj_per_mol": 1.8}
{"conformer": "4", "shape": "C4-C5-C6-N7 -145°; C5-C6-N7-C8 80°; C6-N7-C8-C9 71°", "delta_e_kj_per_mol": 4.5}

## c1ccc2c(CN[C@@H]3C[C@H]4CCCCCC[C@@H]4O3)nccc2c1

{"conformer": "1", "shape": "C4-C5-C6-N7 -170°; C5-C6-N7-C8 78°; C6-N7-C8-C9 180°", "delta_e_kj_per_mol": 0.0}
{"conformer": "2", "shape": "C4-C5-C6-N7 -56°; C5-C6-N7-C8 -86°; C6-N7-C8-C9 62°", "delta_e_kj_per_mol": 3.7}
{"conformer": "3", "shape": "C4-C5-C6-N7 167°; C5-C6-N7-C8 158°; C6-N7-C8-C9 62°", "delta_e_kj_per_mol": 4.4}
{"conformer": "4", "shape": "C4-C5-C6-N7 -168°; C5-C6-N7-C8 -159°; C6-N7-C8-C9 177°", "delta_e_kj_per_mol": 5.6}
{"conformer": "5", "shape": "C4-C5-C6-N7 113°; C5-C6-N7-C8 -76°; C6-N7-C8-C9 178°", "delta_e_kj_per_mol": 7.3}